# Bond dissociation enthalpy by substituent (computed, gas phase, 298.15 K, ±2 kJ/mol)

| substituent | molecule | product | bond dissociation enthalpy (kJ/mol) |
| --- | --- | --- | --- |
| phenyl | C=CCNC(=O)c1cccc(-c2ccccc2)c1 | C=CCNC(=O)c1cc[c]c(-c2ccccc2)c1 + [H] | 471.6 |
| chloro | C=CCNC(=O)c1cccc(Cl)c1 | C=CCNC(=O)c1cc[c]c(Cl)c1 + [H] | 479.7 |
| carboxy | C=CCNC(=O)c1cccc(C(=O)O)c1 | C=CCNC(=O)c1cc[c]c(C(=O)O)c1 + [H] | 477.3 |
| acetoxy | C=CCNC(=O)c1cccc(OC(C)=O)c1 | C=CCNC(=O)c1cc[c]c(OC(C)=O)c1 + [H] | 475.8 |
| amino | C=CCNC(=O)c1cccc(N)c1 | C=CCNC(=O)c1cc[c]c(N)c1 + [H] | 474.4 |

| substituent | molecule | product | bond dissociation enthalpy (kJ/mol) |
| --- | --- | --- | --- |
| methylsulfonyloxy | CC(CCC1CC1)OS(C)(=O)=O | CC([CH]CC1CC1)OS(C)(=O)=O + [H] | 416.0 |
| hydroxymethyl | CC(CO)CCC1CC1 | CC([CH]CC1CC1)CO + [H] | 415.1 |
| phosphonooxy | CC(CCC1CC1)OP(=O)(O)O | CC([CH]CC1CC1)OP(=O)(O)O + [H] | 415.1 |
| trifluoromethyl | CC(CCC1CC1)C(F)(F)F | CC([CH]CC1CC1)C(F)(F)F + [H] | 415.1 |
| azidocarbonyl | CC(CCC1CC1)C(=O)N=[N+]=[N-] | CC([CH]CC1CC1)C(=O)N=[N+]=[N-] + [H] | 415.4 |

| substituent | molecule | product | bond dissociation enthalpy (kJ/mol) |
| --- | --- | --- | --- |
| allyl | C=CCC#CCNC(C)=O | [C]#CCC=C + [CH2]NC(C)=O | 486.9 |
| hydroxymethyl | CC(=O)NCC#CCO | [CH2]NC(C)=O + [C]#CCO | 487.2 |
| ethyl | CCC#CCNC(C)=O | [C]#CCC + [CH2]NC(C)=O | 485.5 |
| carboxymethyl | CC(=O)NCC#CCC(=O)O | [CH2]NC(C)=O + [C]#CCC(=O)O | 493.0 |
| methylsulfonyl | CC(=O)NCC#CS(C)(=O)=O | [CH2]NC(C)=O + [C]#CS(C)(=O)=O | 494.9 |